Calculated forces (±0.009 eV/Å), one bond to hydrogen stretched or pressed. Atoms in the order of the SMILES, hydrogens last

| molecule | bond | relaxed length (Å) | length (Å) | force on H, away from its neighbour (eV/Å) | energy above the relaxed shape (eV) |
| --- | --- | --- | --- | --- | --- |
| O=C(O)CN(Oc1ccccc1)C(=O)O | O3–H16 | 0.97 | 0.89 | 5.11 | 0.18 |
| C/C(=C\C1CC1)c1ccc(C(F)(F)F)cc1 | C6–H25 | 1.09 | 1.40 | -4.72 | 1.04 |